# Proton affinities, calculated (gas phase, 298.15 K, machine-learned potential, ±0.6 kcal/mol)

## COP(=O)(OC)OC1CCCC(O)C1

| ion formed | atom | proton affinity (kcal/mol) |
| --- | --- | --- |
| COP(=[OH+])(OC)OC1CCCC(O)C1 | O | 227.3 |
| COP(=O)(OC1CCCC(O)C1)[OH+]C | O | 206.3 |

## COCN=CCF

| ion formed | atom | proton affinity (kcal/mol) |
| --- | --- | --- |
| COC[NH+]=CCF | N | 219.7 |
| C[OH+]CN=CCF | O | 195.2 |

## O=C(Cc1ccc(F)cc1)B(O)O

| ion formed | atom | proton affinity (kcal/mol) |
| --- | --- | --- |
| OB(O)C(=[OH+])Cc1ccc(F)cc1 | O | 200.9 |
| O=C(Cc1ccc(F)cc1)B(O)[OH2+] | O | 180.6 |

## O=[N+]([O-])c1coc(CO)n1

| ion formed | atom | proton affinity (kcal/mol) |
| --- | --- | --- |
| O=[N+]([O-])c1coc(CO)[nH+]1 | N | 202.6 |
| O=[N+]([O-])c1coc(C[OH2+])n1 | O | 178.9 |

## CC(=O)Nc1ccc2cn[nH]c2c1

| ion formed | atom | proton affinity (kcal/mol) |
| --- | --- | --- |
| CC(=O)Nc1ccc2c[nH+][nH]c2c1 | N | 220.7 |
| CC(=[OH+])Nc1ccc2cn[nH]c2c1 | O | 213.5 |